Computed reaction enthalpies from bond strengths (gas phase, 298.15 K, bond dissociation enthalpies in kcal/mol, ±0.5 kcal/mol)

N#CC=CCC1CC1 + hydrogen, [H][H] -> acrylonitrile, C=CC#N + methylcyclopropane, CC1CC1: ΔH -5.6 kcal/mol
  broken: C-C in N#CC=CCC1CC1 102.2, H-H in hydrogen, [H][H] 104.1
  formed: C-H in acrylonitrile, C=CC#N 113.4, C-H in methylcyclopropane, CC1CC1 98.5